Heats of reaction, calculated (isolated molecules, 298.15 K, from a machine-learned potential, ±2 kJ/mol):

reaction: type; ΔH (kJ/mol); ΔG (kJ/mol)
C#CCC(=O)OO + [H][H] → C=CCC(=O)OO: hydrogenation of the C#C bond to C=C; -181.4; -144.2
C#CCC(=O)OO + [H][H] → C#CCC(=O)O + O: reduction of the hydroperoxide with hydrogen; -331.1; -341.7
CC(C)(C)CC(=O)OO + ClCl → CC(C)(C)C(Cl)C(=O)OO + Cl: chlorination of a saturated carbon; -104.2; -101.2
CC(C)(C)CC(=O)OO + [H][H] → CC(C)(C)CC(=O)O + O: reduction of the hydroperoxide with hydrogen; -323.6; -334.1
CC(C)CC(=O)OO + ClCl → CC(C)C(Cl)C(=O)OO + Cl: chlorination of a saturated carbon; -105.0; -102.0
CC(C)CC(=O)OO + [H][H] → CC(C)CC(=O)O + O: reduction of the hydroperoxide with hydrogen; -325.3; -335.9
CN(C)CC(=O)OO + ClCl → CN(C)C(Cl)C(=O)OO + Cl: chlorination of a saturated carbon; -126.5; -124.3
CN(C)CC(=O)OO + [H][H] → CN(C)CC(=O)O + O: reduction of the hydroperoxide with hydrogen; -333.7; -342.5